Vibrations (computed, isolated molecules, harmonic)

CC[C@H]1CN(C(C)C)CCO1, C9H19NO

Harmonic vibrations (cm^-1): 58, 76, 123, 137, 162, 221, 228, 248, 253, 277, 315, 349, 384, 431, 468, 479, 509, 533, 622, 770, 794, 861, 887, 922, 926, 948, 953, 987, 1002, 1051, 1070, 1106, 1115, 1137, 1152, 1164, 1175, 1185, 1219, 1234, 1257, 1284, 1305, 1324, 1334, 1359, 1364, 1386, 1398, 1402, 1408, 1417, 1419, 1426, 1434, 1481, 1487, 1491, 1496, 1500, 1502, 1504, 1509, 1517, 1519, 2940, 2945, 2974, 3004, 3028, 3034, 3037, 3041, 3041, 3069, 3076, 3089, 3107, 3109, 3113, 3115, 3117, 3129, 3135
Zero-point energy: 725 kJ/mol
Entropy at 298.15 K (vibrations below 60 cm^-1 counted as 60): 448.7 J/(mol K)
Rotational constants (GHz): 1.949, 0.638, 0.549

COC[C@H](Cl)c1ccc(N)cc1, C9H12ClNO

Harmonic vibrations (cm^-1): 26, 46, 81, 119, 141, 174, 204, 238, 280, 302, 344, 380, 394, 414, 484, 527, 556, 628, 650, 731, 751, 804, 826, 842, 856, 951, 971, 998, 1026, 1036, 1090, 1110, 1146, 1174, 1187, 1199, 1220, 1229, 1248, 1258, 1308, 1326, 1356, 1381, 1414, 1475, 1481, 1500, 1510, 1524, 1561, 1636, 1658, 1676, 2990, 2999, 3036, 3056, 3112, 3145, 3171, 3172, 3188, 3189, 3568, 3670
Zero-point energy: 519 kJ/mol
Entropy at 298.15 K (vibrations below 60 cm^-1 counted as 60): 461.4 J/(mol K)
Rotational constants (GHz): 1.122, 0.496, 0.397

CC(C)C(=S)COC(F)(F)F, C6H9F3OS

Harmonic vibrations (cm^-1): 43, 47, 57, 75, 181, 210, 236, 262, 267, 294, 327, 380, 445, 477, 501, 575, 618, 647, 674, 681, 859, 903, 933, 973, 985, 1071, 1081, 1126, 1156, 1194, 1218, 1234, 1264, 1307, 1312, 1336, 1378, 1399, 1407, 1427, 1485, 1494, 1494, 1511, 1518, 3038, 3045, 3048, 3082, 3118, 3124, 3130, 3130, 3146
Zero-point energy: 394 kJ/mol
Entropy at 298.15 K (vibrations below 60 cm^-1 counted as 60): 454.1 J/(mol K)
Rotational constants (GHz): 1.471, 0.597, 0.520

COC(C#N)(CC1CCC1)OC, C9H15NO2

Harmonic vibrations (cm^-1): 48, 78, 97, 106, 128, 150, 157, 171, 176, 246, 266, 317, 324, 372, 430, 460, 512, 570, 637, 684, 739, 780, 798, 859, 914, 940, 956, 979, 998, 1004, 1072, 1101, 1130, 1142, 1180, 1184, 1190, 1195, 1208, 1226, 1243, 1259, 1261, 1264, 1280, 1289, 1310, 1343, 1410, 1470, 1478, 1482, 1487, 1492, 1502, 1508, 1517, 1518, 1527, 2293, 3035, 3038, 3051, 3052, 3057, 3066, 3070, 3100, 3108, 3112, 3113, 3127, 3139, 3157, 3163
Zero-point energy: 609 kJ/mol
Entropy at 298.15 K (vibrations below 60 cm^-1 counted as 60): 474.2 J/(mol K)
Rotational constants (GHz): 1.563, 0.623, 0.529

CS/C=N/CN, C3H8N2S

Harmonic vibrations (cm^-1): 69, 115, 153, 181, 274, 286, 368, 418, 538, 734, 848, 877, 921, 954, 982, 992, 1041, 1144, 1234, 1339, 1360, 1392, 1400, 1464, 1480, 1506, 1649, 1674, 3004, 3031, 3063, 3092, 3164, 3165, 3506, 3590
Zero-point energy: 305 kJ/mol
Entropy at 298.15 K (vibrations below 60 cm^-1 counted as 60): 363.4 J/(mol K)
Rotational constants (GHz): 7.528, 1.295, 1.175

COc1ccc(C/C(=N/O)NC(C)=O)cc1, C11H14N2O3

Harmonic vibrations (cm^-1): 26, 32, 56, 60, 77, 98, 119, 156, 182, 207, 258, 280, 290, 329, 346, 363, 383, 424, 434, 453, 522, 542, 569, 601, 642, 647, 661, 697, 727, 780, 825, 837, 855, 865, 917, 956, 976, 982, 1006, 1033, 1038, 1060, 1083, 1127, 1183, 1196, 1200, 1213, 1226, 1262, 1284, 1322, 1332, 1338, 1360, 1399, 1413, 1456, 1471, 1476, 1480, 1495, 1506, 1518, 1535, 1554, 1631, 1664, 1708, 1780, 3020, 3053, 3076, 3087, 3126, 3145, 3157, 3171, 3175, 3195, 3204, 3219, 3617, 3863
Zero-point energy: 638 kJ/mol
Entropy at 298.15 K (vibrations below 60 cm^-1 counted as 60): 536.9 J/(mol K)
Rotational constants (GHz): 0.877, 0.293, 0.252